Conformers, computed (isolated molecules, atoms numbered as in the SMILES, hydrogens last, ±0.1 kcal/mol)

**NCc1coc(C2CC2)n1**

conformer: shape, relative energy (kcal/mol)
- 1: H11-N1-C2-C3 58°; N1-C2-C3-C4 120°; O5-C6-C7-C8 154°, 0.00
- 2: H11-N1-C2-C3 57°; N1-C2-C3-C4 120°; O5-C6-C7-C8 -35°, 0.21
- 3: H11-N1-C2-C3 53°; N1-C2-C3-C4 120°; O5-C6-C7-C8 149°, 0.85
- 4: H11-N1-C2-C3 -54°; N1-C2-C3-C4 -120°; O5-C6-C7-C8 -34°, 1.07

**NCc1coc(F)n1**

- 1: H9-N1-C2-C3 -59°; N1-C2-C3-C4 -120°, 0.00
- 2: H9-N1-C2-C3 174°; N1-C2-C3-C4 119°, 0.80

**NCc1coc(N)n1**

- 1: H9-N1-C2-C3 56°; N1-C2-C3-C4 119°; O5-C6-N7-H14 31°, 0.00
- 2: H9-N1-C2-C3 173°; N1-C2-C3-C4 -11°; O5-C6-N7-H14 -163°, 0.68
- 3: H9-N1-C2-C3 54°; N1-C2-C3-C4 120°; O5-C6-N7-H14 -31°, 0.93

**NCc1coc(S)n1**

- 1: H9-N1-C2-C3 57°; N1-C2-C3-C4 119°; O5-C6-S7-H14 -180°, 0.00
- 2: H9-N1-C2-C3 58°; N1-C2-C3-C4 -121°; O5-C6-S7-H14 -1°, 0.39
- 3: H9-N1-C2-C3 55°; N1-C2-C3-C4 118°; O5-C6-S7-H14 179°, 0.89
- 4: H9-N1-C2-C3 -54°; N1-C2-C3-C4 -119°; O5-C6-S7-H14 5°, 1.24
- 5: H9-N1-C2-C3 176°; N1-C2-C3-C4 109°; O5-C6-S7-H14 -179°, 2.34

**NCc1nc(S)co1**

- 1: H9-N1-C2-C3 -56°; N1-C2-C3-N4 2°; N4-C5-S6-H13 -56°, 0.00
- 2: H9-N1-C2-C3 -59°; N1-C2-C3-N4 -1°; N4-C5-S6-H13 -178°, 0.85
- 3: H9-N1-C2-C3 -160°; N1-C2-C3-N4 26°; N4-C5-S6-H13 -55°, 1.32
- 4: H9-N1-C2-C3 64°; N1-C2-C3-N4 124°; N4-C5-S6-H13 2°, 2.10

**NCc1nc([N+](=O)[O-])co1**

- 1: H11-N1-C2-C3 -59°; N1-C2-C3-N4 0°; N4-C5-N6-O7 0°, 0.00
- 2: H11-N1-C2-C3 60°; N1-C2-C3-N4 -64°; N4-C5-N6-O7 -179°, 1.69
- 3: H11-N1-C2-C3 -173°; N1-C2-C3-N4 124°; N4-C5-N6-O7 180°, 1.77